## Calculated conformers of NN[C@@H]1CSc2[nH]nnc2[C@H]1CCCO (gas phase, atoms numbered as in the SMILES, hydrogens last, ±0.1 kcal/mol)

conformer  shape                                                                                                   energy above the lowest (kcal/mol)
1          H16-N1-N2-C3 172°; N1-N2-C3-C4 -61°; C10-C11-C12-C13 66°; C11-C12-C13-C14 113°; C12-C13-C14-O15 -62°    0.00
2          H16-N1-N2-C3 155°; N1-N2-C3-C4 -76°; C10-C11-C12-C13 -81°; C11-C12-C13-C14 -178°; C12-C13-C14-O15 61°   0.02
3          H16-N1-N2-C3 156°; N1-N2-C3-C4 -75°; C10-C11-C12-C13 -81°; C11-C12-C13-C14 171°; C12-C13-C14-O15 -61°   0.43
4          H16-N1-N2-C3 156°; N1-N2-C3-C4 -72°; C10-C11-C12-C13 78°; C11-C12-C13-C14 -63°; C12-C13-C14-O15 -177°   1.04
5          H16-N1-N2-C3 -37°; N1-N2-C3-C4 -171°; C10-C11-C12-C13 -66°; C11-C12-C13-C14 -179°; C12-C13-C14-O15 62°  1.04